**Computed interaction energies of Cl and c1cc[nH]c1, Cl···C (gas phase, molecules kept rigid in the shapes that they have in contact, zero with the same shapes far apart, ±0.004 eV)**

distance (Å),energy (eV)
3.22,-0.124
3.42,-0.212
3.62,-0.232
3.82,-0.220
4.02,-0.196
4.32,-0.155
4.62,-0.119
5.12,-0.076
5.62,-0.049
6.62,-0.023
7.62,-0.012
9.62,-0.004